Conformers of C[Si](C)(C)c1cccc2nsc(C(=O)C3CCNCC3)c12 (calculated, gas phase, atoms numbered as in the SMILES, hydrogens last, ±0.4 kJ/mol):

conformer,shape,ΔE (kJ/mol)
1,C1-Si2-C5-C6 -21°; S11-C12-C13-O14 -152°; C12-C13-C15-C16 -160°; C13 on C15 equatorial,0.00
2,C1-Si2-C5-C6 -134°; S11-C12-C13-O14 -159°; C12-C13-C15-C16 -104°; C13 on C15 equatorial,2.54
3,C1-Si2-C5-C6 -95°; S11-C12-C13-O14 163°; C12-C13-C15-C16 92°; C13 on C15 axial,8.10
4,C1-Si2-C5-C6 146°; S11-C12-C13-O14 -49°; C12-C13-C15-C16 165°; C13 on C15 equatorial,12.47